Computed isomers of C14H15NO2 (gas phase, 298.15 K, ±3 kJ/mol):

isomer: enthalpy above the lowest of these (kJ/mol)
- O=[N+]([O-])c1ccc(C=C(C2CC2)C2CC2)cc1: 539
- CC#C[C@H]1CC[C@@H](c2ccc([N+](=O)[O-])cc2)C1: 466
- C#C[C@@H]1CC[C@H](c2ccc([N+](=O)[O-])cc2)CC1: 460
- C=CCC1=CCC[C@H]1c1ccc([N+](=O)[O-])cc1: 416
- C=C(C)[C@H]1CCC=C1c1ccc([N+](=O)[O-])cc1: 398
- COC(=O)[C@H]1CC[C@@H](c2ccc(C#N)cc2)C1: 60
- CC(=O)O[C@H]1CC[C@@H](c2ccc(C#N)cc2)C1: 43
- N#Cc1ccc([C@@H]2CC[C@@H](C(=O)O)CC2)cc1: 0